Calculated positions (Å) and forces (kcal/mol/Å, ±0.2), distorted molecules. Atoms in the order of the SMILES, hydrogens last

# CC(C)[C@H](F)CC(F)F

Energy above the relaxed shape: 62.3 kcal/mol

atom x y z Fx Fy Fz
C1 0.399 -0.057 2.372 -54.1 -162.0 17.6
C2 0.309 -0.695 0.852 45.4 68.4 51.2
C3 1.715 -0.999 0.280 19.9 0.1 3.0
C4 -0.346 0.425 0.112 -92.9 -68.3 -23.1
F5 -1.704 0.589 0.745 36.4 -4.5 -20.5
C6 -0.660 0.053 -1.333 27.8 -37.3 -23.9
C7 -1.440 1.109 -1.983 -13.5 -83.2 -115.4
F8 -1.616 0.706 -3.515 -3.9 -10.4 64.1
F9 -0.843 2.175 -2.213 76.4 107.3 12.2
H10 0.898 -0.948 3.015 -15.1 50.8 -29.2
H11 1.037 0.746 2.310 20.3 50.5 10.0
H12 -0.695 -0.062 2.870 61.7 23.0 -32.3
H13 -0.297 -1.546 0.818 -25.1 -27.2 1.6
H14 1.708 -1.396 -0.789 -1.6 1.2 37.8
H15 2.367 -1.612 1.008 -29.3 12.4 -30.9
H16 2.258 -0.046 0.200 -1.6 -2.4 0.6
H17 -0.014 1.391 0.121 39.1 50.6 14.3
H18 -1.205 -0.950 -1.422 18.0 34.5 5.8
H19 0.320 -0.008 -1.966 -37.5 -0.2 28.6
H20 -2.391 1.342 -1.731 -70.5 -3.4 28.5

Bond to hydrogen, length, relaxed length, force on H away from its neighbour:
C1–H10 1.207 1.090 -59.3
C1–H11 1.027 1.092 51.5
C1–H12 1.202 1.087 -69.6
C2–H13 1.045 1.093 36.6
C3–H14 1.140 1.088 -35.8
C3–H15 1.154 1.088 -42.6
C3–H16 1.100 1.092 -2.9
C4–H17 1.021 1.092 60.7
C6–H18 1.145 1.090 -39.2
C6–H19 1.168 1.089 -46.9
C7–H20 1.011 1.088 72.6

# C=C[C@H](F)C[C@H](C=C)C(F)(F)F

Energy above the relaxed shape: 11.2 kcal/mol

atom x y z Fx Fy Fz
C1 -1.041 2.215 -2.827 53.8 -49.9 -31.4
C2 -0.072 1.361 -2.376 -44.0 34.9 -3.6
C3 0.121 1.218 -0.896 39.4 -38.3 -33.9
F4 1.477 1.528 -0.648 -3.1 -1.3 6.2
C5 -0.102 -0.246 -0.473 16.8 24.2 17.7
C6 0.193 -0.511 1.022 82.6 15.5 -19.4
C7 0.551 -1.951 1.252 -89.4 1.2 -29.6
C8 1.676 -2.431 1.656 23.0 -51.6 10.8
C9 -0.862 -0.060 1.914 -32.1 38.6 33.3
F10 -1.160 1.275 1.815 10.6 -13.2 -9.6
F11 -2.004 -0.682 1.672 -15.8 -13.3 -2.0
F12 -0.576 -0.226 3.209 5.0 -8.4 -1.3
H13 -1.638 2.791 -2.202 -20.1 20.2 25.9
H14 -1.194 2.296 -3.902 -2.3 2.0 6.6
H15 0.514 0.777 -3.084 -0.2 1.5 8.3
H16 -0.447 1.937 -0.382 -19.2 15.2 18.0
H17 -1.113 -0.474 -0.693 -23.7 -10.7 -6.6
H18 0.554 -0.880 -1.072 -1.7 2.0 0.9
H19 1.137 0.083 1.289 -30.5 -12.6 -6.6
H20 -0.286 -2.641 0.981 18.0 10.1 6.8
H21 1.797 -3.518 1.744 1.9 13.4 -0.3
H22 2.473 -1.816 1.913 30.9 20.8 9.8

Bond to hydrogen, length, relaxed length, force on H away from its neighbour:
C1–H13 1.039 1.083 38.3
C1–H14 1.089 1.080 -6.0
C2–H15 1.089 1.084 -6.3
C3–H16 1.051 1.088 29.6
C5–H17 1.059 1.091 26.3
C5–H18 1.091 1.091 -2.7
C6–H19 1.147 1.091 -33.2
C7–H20 1.118 1.084 -21.4
C8–H21 1.097 1.079 -13.1
C8–H22 1.039 1.082 38.4

# COCC(=O)[C@H](O)C1CCC1

Energy above the relaxed shape: 7.6 kcal/mol

atom x y z Fx Fy Fz
C1 -2.218 -0.915 -2.554 29.0 6.8 3.3
O2 -1.297 0.001 -1.896 -147.2 11.2 16.6
C3 -0.043 -0.208 -2.129 87.8 -21.9 -22.7
C4 0.806 0.745 -1.322 7.7 -0.8 -1.3
O5 1.934 1.011 -1.680 0.6 1.5 1.3
C6 0.268 1.292 -0.017 0.1 -0.6 -0.3
O7 1.171 2.234 0.501 0.4 0.2 -0.2
C8 0.056 0.128 0.948 0.4 0.7 -0.1
C9 1.293 -0.671 1.417 -1.1 -0.3 0.8
C10 0.654 -0.735 2.823 0.0 0.4 -0.8
C11 -0.233 0.467 2.427 0.1 -0.6 -0.1
H12 -1.997 -1.935 -2.225 -0.4 0.7 -0.2
H13 -3.249 -0.675 -2.320 4.6 7.5 5.6
H14 -2.067 -0.854 -3.636 -0.5 -0.1 1.3
H15 0.245 -1.229 -1.842 9.7 -4.0 -0.6
H16 0.203 -0.075 -3.187 9.1 -1.0 -3.2
H17 -0.694 1.771 -0.210 -0.4 0.3 0.2
H18 1.954 2.189 -0.066 -0.7 -0.2 0.1
H19 -0.713 -0.534 0.548 0.0 -0.2 0.1
H20 2.176 -0.035 1.418 0.6 0.5 0.0
H21 1.520 -1.607 0.912 0.1 -0.2 -0.2
H22 0.063 -1.641 2.949 -0.1 -0.1 0.0
H23 1.311 -0.616 3.680 0.1 0.0 0.2
H24 0.238 1.410 2.694 0.0 0.0 0.0
H25 -1.272 0.468 2.748 0.0 0.1 0.2

Bond to hydrogen, length, relaxed length, force on H away from its neighbour:
C1–H12 1.094 1.094 -0.8
C1–H13 1.084 1.084 -1.5
C1–H14 1.094 1.094 -1.4
C3–H15 1.099 1.099 6.1
C3–H16 1.094 1.094 5.0
C6–H17 1.092 1.092 0.4
O7–H18 0.968 0.968 -0.6
C8–H19 1.091 1.091 0.1
C9–H20 1.088 1.088 0.8
C9–H21 1.087 1.087 0.3
C10–H22 1.089 1.089 0.1
C10–H23 1.086 1.086 0.2
C11–H24 1.087 1.087 0.0
C11–H25 1.087 1.087 0.1

# CS(=O)(=O)[C@@H]1CC[C@H](N)CC1

Energy above the relaxed shape: 192.3 kcal/mol

atom x y z Fx Fy Fz
C1 2.856 -0.443 -0.890 -5.6 51.9 124.3
S2 2.326 1.268 -0.387 -134.3 -22.9 -95.0
O3 2.869 1.749 0.789 60.0 14.2 73.1
O4 2.311 2.106 -1.564 13.2 -13.2 9.3
C5 0.556 0.955 0.061 -87.6 33.5 -11.8
C6 0.315 0.125 1.291 -85.0 -138.2 -141.9
C7 -1.224 0.043 1.629 89.7 -271.6 -103.7
C8 -2.077 -0.755 0.477 63.8 296.2 9.1
N9 -1.699 -1.922 0.148 49.7 -118.3 -39.0
C10 -1.754 0.517 -0.868 -163.3 -204.4 14.0
C11 -0.463 0.349 -1.051 310.7 17.1 -115.8
H12 2.676 -0.937 0.150 7.9 4.4 -49.2
H13 2.267 -0.791 -1.686 -1.7 -7.6 -27.7
H14 3.862 -0.076 -0.870 27.8 -26.6 -27.7
H15 -0.098 1.944 0.277 56.9 -27.3 -7.6
H16 0.761 0.430 2.051 94.1 66.0 155.3
H17 0.666 -1.043 1.151 -14.1 63.1 1.3
H18 -1.483 0.893 1.835 -88.2 205.3 56.1
H19 -1.308 -0.748 2.345 1.8 8.9 41.0
H20 -3.025 -0.522 0.655 -99.5 11.6 19.6
H21 -2.382 -2.267 -0.508 2.9 -28.6 7.3
H22 -1.633 -2.328 1.052 2.6 -53.3 5.1
H23 -2.302 1.302 -0.599 -33.0 80.3 20.1
H24 -2.326 -0.193 -1.604 15.1 46.4 12.2
H25 -0.096 0.975 -2.137 -17.0 -36.1 61.5
H26 0.151 -0.726 -1.258 -67.1 49.5 9.9

Bond to hydrogen, length, relaxed length, force on H away from its neighbour:
C1–H12 1.165 1.086 -47.0
C1–H13 1.050 1.087 24.5
C1–H14 1.071 1.088 16.5
C5–H15 1.205 1.097 -54.6
C6–H16 0.932 1.089 193.2
C6–H17 1.228 1.091 -64.2
C7–H18 0.912 1.093 229.0
C7–H19 1.070 1.092 20.7
C8–H20 0.992 1.097 101.3
N9–H21 1.008 1.012 3.1
N9–H22 0.993 1.012 26.6
C10–H23 0.994 1.093 87.0
C10–H24 1.172 1.092 -43.1
C11–H25 1.306 1.089 -73.2
C11–H26 1.255 1.090 -76.9

# C=CC[C@H]1C[C@H]1/C=C\C(F)F

Energy above the relaxed shape: 9.4 kcal/mol

atom x y z Fx Fy Fz
C1 -0.703 3.415 0.528 15.5 -5.2 -32.6
C2 -0.177 2.205 0.361 -5.3 -1.9 -26.3
C3 0.103 1.634 -1.007 23.1 -6.2 -8.7
C4 -0.652 0.353 -1.293 -26.1 26.0 21.7
C5 -0.170 -0.729 -2.113 68.2 -5.7 -41.6
C6 -0.273 -0.987 -0.650 -32.2 3.5 -13.7
C7 0.917 -1.073 0.131 28.9 -12.6 29.2
C8 1.081 -1.774 1.274 24.4 35.2 -23.7
C9 0.053 -2.508 1.921 -22.1 -51.8 55.2
F10 -0.186 -2.088 3.213 1.8 18.2 -7.6
F11 0.438 -3.823 2.163 3.5 4.8 -17.3
H12 -0.825 4.093 -0.323 -4.0 -6.9 8.4
H13 -0.885 3.765 1.489 -9.8 16.8 32.9
H14 0.005 1.556 1.196 0.8 -4.6 8.3
H15 1.181 1.417 -1.143 -7.2 3.1 7.1
H16 -0.103 2.373 -1.795 -5.0 -2.9 6.4
H17 -1.723 0.520 -1.323 0.0 -2.3 1.5
H18 0.883 -0.639 -2.528 -30.7 -1.6 14.0
H19 -0.800 -1.253 -2.785 -14.2 -7.1 -7.5
H20 -1.133 -1.601 -0.416 4.5 1.2 8.5
H21 1.786 -0.527 -0.238 -5.0 -2.0 1.8
H22 1.997 -1.730 1.834 8.7 -0.1 -1.8
H23 -0.893 -2.559 1.446 -17.8 1.9 -14.1

Bond to hydrogen, length, relaxed length, force on H away from its neighbour:
C1–H12 1.095 1.082 -10.4
C1–H13 1.039 1.080 37.8
C2–H14 1.073 1.085 9.4
C3–H15 1.108 1.093 -8.5
C3–H16 1.100 1.092 -5.6
C4–H17 1.084 1.082 -0.4
C5–H18 1.135 1.081 -33.7
C5–H19 1.060 1.080 16.7
C6–H20 1.082 1.079 -2.4
C7–H21 1.091 1.084 -5.6
C8–H22 1.075 1.082 6.5
C9–H23 1.060 1.086 22.1

# C=C[C@H](N)N/C=C\CCl

Energy above the relaxed shape: 120.2 kcal/mol

atom x y z Fx Fy Fz
C1 0.749 1.816 2.608 5.8 24.4 -27.4
C2 0.700 1.663 1.218 459.1 155.5 397.6
C3 -0.142 1.305 0.485 -407.8 -172.0 -316.2
N4 -1.383 0.831 1.140 -32.4 75.1 -19.6
N5 0.288 0.164 -0.296 -22.9 61.3 -139.6
C6 -0.254 -0.191 -1.523 -62.7 -9.5 -36.3
C7 -0.288 -1.463 -2.224 4.4 123.7 65.4
C8 0.522 -2.559 -1.852 1.6 80.8 108.5
Cl9 -0.028 -3.182 -0.159 8.4 -7.4 -16.9
H10 1.713 2.163 3.234 -56.8 -23.9 -42.2
H11 -0.250 1.828 3.045 11.1 -2.0 15.2
H12 1.786 1.669 0.885 -34.7 7.0 -9.7
H13 -0.441 2.126 -0.246 1.1 -21.4 8.9
H14 -1.288 0.079 1.736 18.2 -40.1 30.2
H15 -2.159 0.641 0.516 10.9 3.3 -3.4
H16 0.642 -0.546 0.162 51.7 -94.7 74.0
H17 -1.010 0.648 -1.929 44.7 -44.5 17.3
H18 -0.908 -1.482 -3.048 -26.3 -1.7 -35.7
H19 0.569 -3.232 -2.539 -1.1 -111.9 -83.7
H20 1.492 -2.174 -1.683 27.6 -1.9 13.5

Bond to hydrogen, length, relaxed length, force on H away from its neighbour:
C1–H10 1.201 1.080 -74.5
C1–H11 1.090 1.081 -4.1
C2–H12 1.136 1.083 -30.3
C3–H13 1.139 1.093 -21.4
N4–H14 0.964 1.013 51.7
N4–H15 1.014 1.011 -6.9
N5–H16 0.916 1.011 130.4
C6–H17 1.200 1.083 -65.1
C7–H18 1.031 1.078 44.4
C8–H19 0.963 1.083 137.9
C8–H20 1.057 1.089 26.8

# NCC(=O)c1cccs1

Energy above the relaxed shape: 113.3 kcal/mol

atom x y z Fx Fy Fz
N1 -2.372 1.669 -1.133 -57.3 79.2 -66.9
C2 -1.539 0.701 -0.874 11.9 -213.5 -18.6
C3 -0.338 0.955 -0.153 -18.4 135.3 12.6
O4 -0.150 2.149 0.088 10.9 31.9 3.5
C5 0.579 0.124 0.330 126.5 -217.7 85.7
C6 0.541 -1.447 0.314 109.8 216.6 71.6
C7 1.725 -1.914 0.817 -171.1 -303.0 -145.0
C8 2.491 -1.208 1.404 133.1 206.5 109.1
S9 2.076 0.424 1.311 -49.9 49.6 -25.8
H10 -3.019 1.963 -0.470 -17.1 10.2 28.2
H11 -1.996 2.421 -1.676 -0.3 8.0 3.1
H12 -1.146 0.102 -1.866 -25.3 26.6 42.6
H13 -2.115 -0.164 -0.256 27.0 35.9 -32.8
H14 -0.163 -1.599 -0.276 -137.6 -81.0 -114.0
H15 1.870 -3.055 0.629 1.6 43.9 18.8
H16 3.324 -1.268 1.977 56.2 -28.6 27.9

Bond to hydrogen, length, relaxed length, force on H away from its neighbour:
N1–H10 0.972 1.012 33.7
N1–H11 1.001 1.012 4.2
C2–H12 1.224 1.092 -55.7
C2–H13 1.209 1.091 -55.3
C6–H14 0.931 1.079 189.5
C7–H15 1.165 1.079 -45.8
C8–H16 1.013 1.078 63.7

# C[S@](=O)/C=C/c1cccs1

Energy above the relaxed shape: 5.3 kcal/mol

atom x y z Fx Fy Fz
C1 3.440 0.584 -1.261 -90.0 8.4 93.1
S2 2.346 -0.848 -1.555 8.7 1.6 -6.6
O3 1.623 -0.553 -2.813 -2.1 -0.8 -0.6
C4 1.207 -0.596 -0.224 4.9 4.4 1.0
C5 -0.079 -0.371 -0.509 -0.9 0.6 -0.4
C6 -1.149 -0.203 0.453 0.8 -0.7 0.2
C7 -2.470 0.035 0.164 -0.4 0.0 -0.4
C8 -3.280 0.157 1.322 -0.4 0.3 0.1
C9 -2.561 0.012 2.474 0.0 0.0 -0.3
S10 -0.902 -0.274 2.158 0.0 -0.1 0.2
H11 2.759 1.474 -1.289 17.8 -15.4 -6.1
H12 3.797 0.490 -0.202 0.5 1.3 -23.4
H13 4.173 0.591 -1.944 60.8 0.3 -56.5
H14 1.604 -0.712 0.778 -0.2 0.0 0.0
H15 -0.352 -0.303 -1.558 0.2 0.3 -0.1
H16 -2.835 0.117 -0.848 0.0 0.0 -0.2
H17 -4.342 0.345 1.303 0.2 -0.1 0.1
H18 -2.916 0.056 3.489 0.1 0.0 0.1

Bond to hydrogen, length, relaxed length, force on H away from its neighbour:
C1–H11 1.121 1.087 -22.9
C1–H12 1.122 1.089 -22.0
C1–H13 1.002 1.088 83.0
C4–H14 1.084 1.084 -0.1
C5–H15 1.086 1.086 0.1
C7–H16 1.079 1.079 0.2
C8–H17 1.079 1.079 -0.2
C9–H18 1.076 1.076 0.1